Reaction enthalpies from bond strengths, computed (gas phase, 298.15 K, bond dissociation enthalpies in kJ/mol, ±2 kJ/mol)

CSSCS(C)=O + hydrogen peroxide, OO → CS(=O)CSSCO + water, O: ΔH -280 kJ/mol
  broken: C-H in CSSCS(C)=O 403, O-O in hydrogen peroxide, OO 210
  formed: C-O in CS(=O)CSSCO 397, H-O in water, O 496